## Electron affinities of radicals, calculated (isolated molecules, 298.15 K, machine-learned potential, ±0.6 kcal/mol)

radical: anion, electron affinity (kcal/mol)
- [CH2]C(=O)NC1CCN(Cl)C(=O)C1: [CH2-]C(=O)NC1CCN(Cl)C(=O)C1, 45.9
- CC(=O)[N]C1CCN(Cl)C(=O)C1: CC(=O)[N-]C1CCN(Cl)C(=O)C1, 75.7
- CC(=O)NC1[CH]C(=O)N(Cl)CC1: CC(=O)NC1[CH-]C(=O)N(Cl)CC1, 55.3
- CC([O])(C#N)CCl: CC([O-])(C#N)CCl, 77.0
- [C]#Cc1cc(C(=O)O)ccc1C(N)=O: [C-]#Cc1cc(C(=O)O)ccc1C(N)=O, 93.3
- C#Cc1cc(C([O])=O)ccc1C(N)=O: C#Cc1cc(C(=O)[O-])ccc1C(N)=O, 91.4
- C#Cc1cc(C(=O)O)ccc1C([NH])=O: C#Cc1cc(C(=O)O)ccc1C([NH-])=O, 75.7
- COC(=O)N1C[C](C(C)=O)C(C#N)(C(=O)OC)C1: COC(=O)N1C[C-](C(C)=O)C(C#N)(C(=O)OC)C1, 62.9
- [CH2]C(=O)C1CN(C(=O)OC)CC1(C#N)C(=O)OC: [CH2-]C(=O)C1CN(C(=O)OC)CC1(C#N)C(=O)OC, 64.0